**Geometry (calculated, isolated molecules, Å, at the energy minimum)**

32
C13H11F2N3O2S
H 0.6287 1.4404 -0.1769
H 4.0377 3.0302 -4.7034
C 1.3629 0.7581 -1.9986
F -3.7011 -2.2780 2.1335
C -1.7673 -1.5669 0.9798
H -0.8519 -3.7631 -1.4153
H -3.0601 -0.7902 5.0827
C -0.1535 -0.5595 -0.5147
N 2.1163 2.9765 -1.4226
H -1.0120 0.4295 1.1874
C -0.9813 -0.4816 0.6061
S -1.7097 -1.9351 3.7233
N 2.7982 1.9512 -3.4689
C -0.1210 -1.7596 -1.2367
N -2.7876 -1.7479 4.9196
H 1.4153 -0.0110 -2.7565
C -2.6201 -1.4670 2.1996
H 2.8120 4.8669 -1.0295
O -1.4345 -3.3235 3.6059
H -3.5507 -2.4073 4.8913
H 0.5235 -1.8505 -2.0995
O -0.6998 -0.9510 3.8946
H -2.3194 -3.6015 0.5758
C 0.6399 0.6145 -0.8784
C 2.8254 4.0528 -1.7432
F -3.0779 -0.2084 2.3981
H 4.1224 5.0262 -3.1729
C 3.5006 3.0449 -3.7638
C 2.1320 1.9656 -2.3051
C 3.5504 4.1459 -2.9245
C -1.7228 -2.7575 0.2639
C -0.8947 -2.8430 -0.8510

Structure: NS(=O)(=O)C(F)(F)c1cccc(/C=C/c2ncccn2)c1

32
C13H11F2N3O2S
C 1.1326 1.4181 0.0915
N 0.0373 -1.5293 -0.2775
C 0.6156 -1.9059 -1.4284
C -1.0842 -2.1681 0.0684
O -1.7783 0.4553 2.3500
S -0.5256 0.6869 2.9886
C -1.0596 2.3221 -1.3489
H 0.4842 -0.7035 1.5231
C 0.1492 2.2265 2.2156
C 1.7988 -1.1787 -1.9293
H -2.5280 -3.6939 -0.4167
H -1.5534 -1.8440 0.9899
C -1.6177 -3.1895 -0.7003
C 1.0137 1.0823 -1.2526
C 1.9841 0.1461 -1.8668
H 2.5102 -1.7920 -2.4655
N 0.4780 -0.4846 2.5218
H -1.2250 -4.3651 -2.4654
F -0.5927 3.2470 2.6795
C -0.0801 1.5559 -1.9744
H 1.9807 1.0602 0.6578
C 0.1241 2.1312 0.7268
H 2.8790 0.5608 -2.3161
H -1.7684 3.1210 0.5192
F 1.4076 2.3740 2.6908
H -1.9063 2.6795 -1.9169
O -0.3971 0.8457 4.3946
N 0.2106 -2.9184 -2.2046
H 1.3721 -0.4754 2.9873
H -0.1786 1.2983 -3.0201
C -0.9801 2.5861 0.0112
C -0.9027 -3.5486 -1.8325

Structure: NS(=O)(=O)C(F)(F)c1cccc(/C=C\c2ncccn2)c1

31
C14H8ClF2NO3S2
C 0.2080 -0.0374 -1.8242
H -1.7517 -0.5954 -4.5788
C -0.1519 -0.0996 -3.1617
C 1.4729 0.4079 -1.4439
Cl 1.8393 0.8830 6.3806
H 0.4797 0.2343 -5.1916
C 2.3869 0.7867 -2.4334
C 1.5722 0.3737 1.1638
F -1.6920 -1.9785 2.7413
C -1.5113 -0.5569 -3.5039
C 1.2018 0.2253 2.5245
C 1.9343 0.7296 3.6381
C 0.0431 -0.4199 2.9179
H -3.7484 -1.3323 0.7216
O -3.0313 0.4878 2.5378
H 2.7372 1.0164 -4.5336
H 2.8693 1.2597 3.5599
C -0.9934 -1.0464 2.0520
O -1.4776 1.1366 0.6907
S -0.1677 -0.3962 4.6196
C 2.0269 0.7198 -3.7758
H -2.7494 -0.7816 -0.5833
N -3.1198 -0.6396 0.3506
S -2.2281 0.1669 1.4107
H -0.5011 -0.3195 -1.0660
C 0.7595 0.2799 -4.1470
C 1.7091 0.4440 -0.0374
O -2.3456 -0.8779 -2.6809
F -0.4442 -1.6649 0.9858
H 3.3704 1.1321 -2.1488
C 1.3031 0.4624 4.8154

Structure: NS(=O)(=O)C(F)(F)c1sc(Cl)cc1C#Cc1cccc(C=O)c1

24
C8H10FNO3S
H -0.6087 -0.5751 -1.7208
H 2.9493 1.9065 2.2862
H 2.6311 -1.7486 -0.4313
S -2.2176 -0.6080 0.0074
O -1.6178 -1.7262 0.6695
O 0.6825 -2.2640 -0.9052
C 2.1764 1.5586 1.6160
C -0.0068 1.7932 0.6459
F -1.5195 1.2220 -1.6408
H -0.9452 2.3207 0.5553
C 0.9833 2.2603 1.4988
C 0.1947 0.6354 -0.1047
O -2.8843 0.4206 0.7333
H 0.8186 3.1592 2.0745
C 1.3977 -0.0764 0.0000
C 2.3729 0.4000 0.8750
N -3.2358 -1.1812 -1.1306
C -0.9188 0.1688 -0.9927
H 0.2219 -2.3088 -0.0604
H -4.1303 -0.7168 -1.1224
C 1.7162 -1.3007 -0.8269
H 3.3009 -0.1481 0.9713
H -3.2837 -2.1884 -1.1404
H 1.9228 -1.0033 -1.8571

Structure: NS(=O)(=O)[C@@H](F)c1ccccc1CO

43
C13H22N2O5S
H 0.9839 -0.7211 -1.7759
C 1.5718 2.6606 -2.2356
C 0.4966 0.6140 -0.1540
C -0.0011 -0.1250 2.2363
H 0.4676 3.6627 -3.7959
H -0.7345 -3.1075 2.6699
C 1.0768 1.2539 -2.5410
C -3.3086 -3.0802 1.9605
O 0.4926 1.0870 2.7529
C -2.8281 -2.0128 2.6816
H -3.8310 -3.9277 2.3683
S 0.4558 -1.3897 3.4844
H 1.4100 0.9397 3.0148
H -3.2728 -3.4503 -0.2495
O -0.4369 -1.2588 4.5882
H 0.8371 1.5625 0.2611
O 1.7856 0.7396 -3.6650
H 2.6032 2.6035 -1.8826
H -1.9954 -1.0685 -0.3138
C -2.3666 -1.6226 0.5303
H 0.5906 1.6822 -5.0337
H 2.2104 1.1264 -5.5895
N -2.2481 -1.1285 1.8054
H -0.5584 0.7448 -0.4112
H 1.7164 -0.6421 1.0885
H 0.0074 1.3017 -2.8002
H 0.9623 3.1221 -1.4570
O 1.8693 -1.2183 3.6409
H 0.2391 -1.4127 0.5239
C 0.6520 -0.4760 0.9009
H 2.3476 0.2137 -1.1877
C 1.6563 1.5819 -4.7760
C -1.5197 0.0586 2.1928
N 0.2337 -2.8692 2.8579
H 0.8876 -3.1165 2.1318
O 2.2012 2.8499 -4.5576
C 1.2798 0.2658 -1.4126
H 1.9884 4.4677 -3.3679
H -2.8304 -1.8077 3.7373
C -3.0168 -2.8309 0.5920
C 1.5124 3.4999 -3.5008
H -1.7423 0.8703 1.5016
H -1.8446 0.3574 3.1858

Structure: NS(=O)(=O)[C@@](O)(CCC[C@H]1CCOCO1)Cn1cccc1

37
C13H15N3O4S2
H 3.8002 -0.4843 -1.5975
O 0.2454 2.3319 -2.7200
C -1.6756 -3.9840 0.5152
O -1.4600 -0.2008 -2.0252
H -0.6796 3.0155 0.4310
C 2.0023 0.6815 -1.5692
S -1.7248 1.1315 -1.5887
S 1.3343 -2.4340 2.6071
O -2.5224 2.0290 -2.3789
H -3.3635 -2.8166 -0.1942
C -0.5004 -3.8811 1.2113
N -2.0923 -1.6622 0.8964
N -2.3647 1.0850 -0.0946
H 0.7493 -0.1386 2.9860
C -0.3373 3.2881 -0.5675
C 0.8147 0.7036 0.5252
C 1.7559 -0.1538 1.0855
C 0.9239 1.1167 -0.8048
H 1.5374 3.5311 -0.1547
H -1.9963 -4.9146 0.0716
C 2.8369 -0.5771 0.3130
H -1.1038 3.9005 -1.0409
H -3.2158 1.6232 -0.0387
H 0.1697 -4.7181 1.3454
H 2.0828 0.9945 -2.5979
C 1.5822 -0.6361 2.4973
H 3.5703 -1.2496 0.7394
H -0.0314 1.0113 1.1236
C -0.1255 2.0188 -1.4066
C -2.4424 -2.8236 0.3699
H -2.4251 0.1367 0.2914
H 2.4839 -0.4782 3.0893
C 2.9601 -0.1547 -1.0027
C -0.1749 -2.6179 1.7336
H -0.4891 2.8115 -3.1202
O 0.8330 4.0705 -0.5242
N -0.9571 -1.5553 1.5944

Structure: NS(=O)(=O)[C@@](O)(CO)c1cccc(CSc2cccnn2)c1